A molecule relaxed and distorted: calculated positions (Å); atoms in the order of the SMILES, hydrogens last

CCCC(=O)/C=C(\O)c1ccccc1:

6.56 eV higher:
atom x y z
C1 -2.76 3.08 1.34
C2 -1.66 3.86 0.47
C3 -0.52 2.74 0.32
C4 -0.63 1.50 -0.39
O5 -1.58 1.44 -1.02
C6 0.29 0.38 -0.15
C7 -0.02 -0.63 -0.63
O8 -0.89 -0.93 -1.69
C9 0.90 -1.83 -0.48
C10 0.54 -3.18 -1.07
C11 1.19 -4.36 -0.72
C12 2.41 -4.21 -0.18
C13 2.77 -3.02 0.33
C14 2.19 -1.86 0.16
H15 -3.73 3.76 1.34
H16 -3.07 2.23 0.86
H17 -2.46 2.98 2.40
H18 -1.33 4.77 0.87
H19 -1.97 3.95 -0.42
H20 0.06 2.57 1.36
H21 0.48 3.40 -0.05
H22 1.01 0.54 0.65
H23 -1.39 -0.06 -1.69
H24 -0.45 -3.24 -1.44
H25 0.76 -5.26 -1.37
H26 3.19 -5.12 0.12
H27 3.88 -2.93 0.72
H28 2.57 -0.78 0.53

Relaxed:
atom x y z
C1 -2.74 3.16 1.34
C2 -1.64 3.75 0.47
C3 -0.42 2.85 0.39
C4 -0.66 1.56 -0.36
O5 -1.57 1.49 -1.20
C6 0.22 0.45 -0.09
C7 0.08 -0.73 -0.77
O8 -0.86 -0.90 -1.68
C9 0.92 -1.92 -0.55
C10 0.49 -3.16 -1.01
C11 1.25 -4.30 -0.79
C12 2.46 -4.21 -0.11
C13 2.91 -2.97 0.34
C14 2.15 -1.83 0.12
H15 -3.60 3.83 1.40
H16 -3.09 2.21 0.93
H17 -2.38 2.98 2.35
H18 -1.34 4.72 0.86
H19 -2.02 3.91 -0.54
H20 -0.05 2.61 1.39
H21 0.40 3.36 -0.13
H22 0.97 0.55 0.67
H23 -1.36 -0.03 -1.72
H24 -0.46 -3.23 -1.53
H25 0.90 -5.26 -1.14
H26 3.06 -5.09 0.06
H27 3.86 -2.89 0.85
H28 2.52 -0.87 0.46